**Computed conformers (isolated molecules, atoms numbered as in the SMILES, hydrogens last, from a machine-learned potential, ±0.4 kJ/mol)**

C1CC[C@@]23CCC[C@@H]2C[C@H]3C1:

{"conformer": "1", "shape": "differs in other angles", "energy_above_the_lowest_kj_per_mol": 0.0}
{"conformer": "2", "shape": "differs in other angles", "energy_above_the_lowest_kj_per_mol": 9.0}

C1CC[C@@]23CCC[C@H]2C[C@@H]3C1:

{"conformer": "1", "shape": "differs in other angles", "energy_above_the_lowest_kj_per_mol": 0.0}
{"conformer": "2", "shape": "differs in other angles", "energy_above_the_lowest_kj_per_mol": 0.3}

C1CC[C@@]23CCC[C@@H]2CC[C@H]3C1:

{"conformer": "1", "shape": "C5 on C4 axial; C8 on C4 equatorial; C10 on C11 axial", "energy_above_the_lowest_kj_per_mol": 0.0}
{"conformer": "2", "shape": "differs in other angles", "energy_above_the_lowest_kj_per_mol": 6.1}
{"conformer": "3", "shape": "differs in other angles", "energy_above_the_lowest_kj_per_mol": 7.9}
{"conformer": "4", "shape": "differs in other angles", "energy_above_the_lowest_kj_per_mol": 11.8}

C1CC[C@@]23CCC[C@H]2CC[C@@H]3C1:

{"conformer": "1", "shape": "C5 on C4 axial; C8 on C4 equatorial; C10 on C11 equatorial", "energy_above_the_lowest_kj_per_mol": 0.0}
{"conformer": "2", "shape": "differs in other angles", "energy_above_the_lowest_kj_per_mol": 5.3}

C1CC[C@@]23CCC[C@H]2CC[C@H]3C1:

{"conformer": "1", "shape": "C5 on C4 axial; C8 on C4 equatorial; C10 on C11 axial", "energy_above_the_lowest_kj_per_mol": 0.0}
{"conformer": "2", "shape": "differs in other angles", "energy_above_the_lowest_kj_per_mol": 18.5}
{"conformer": "3", "shape": "differs in other angles", "energy_above_the_lowest_kj_per_mol": 27.6}

C1CC[C@@]23CCC[C@@H]2CCO[C@@H]3C1:

{"conformer": "1", "shape": "C5 on C4 axial; C8 on C4 equatorial; O11 on C12 equatorial; C3 on C4 equatorial; C5 on C4 axial; C7 on C8 equatorial; C13 on C12 equatorial", "energy_above_the_lowest_kj_per_mol": 0.0}
{"conformer": "2", "shape": "differs in other angles", "energy_above_the_lowest_kj_per_mol": 15.0}
{"conformer": "3", "shape": "differs in other angles", "energy_above_the_lowest_kj_per_mol": 23.1}